## Computed tautomeric equilibria (gas phase, 298.15 K, machine-learned potential, ±0.02 eV)

tautomer A	tautomer B	ΔH (A to B) (eV)	ΔG (A to B) (eV)
C=CC(OC(C)=N)=C(N)O	C=CC(OC(C)=N)C(N)=O	-0.724	-0.748
C=CC(OC(C)=N)C(=N)O	C=CC(OC(C)=N)C(N)=O	-0.631	-0.627
NCc1cccc2c1=NC(=CO)C=2	NCc1cccc2cc(C=O)[nH]c12	-1.127	-1.116
NCc1cccc2c1=NC(C=O)C=2	NCc1cccc2cc(C=O)[nH]c12	-1.560	-1.522
CS(=O)(=O)C(N)C(=O)NCC(=N)O	CS(=O)(=O)C(N)C(=O)NCC(N)=O	-0.568	-0.570
CS(=O)(=O)C(N)=C(O)NCC(N)=O	CS(=O)(=O)C(N)C(=O)NCC(N)=O	-0.710	-0.728
CS(=O)(=O)C(=N)C(O)NC=C(N)O	CS(=O)(=O)C(N)C(=O)NCC(N)=O	-2.288	-2.258
CS(=O)(=O)C(N)=C(O)NCC(=N)O	CS(=O)(=O)C(N)C(=O)NCC(N)=O	-1.206	-1.219
C=C(O)C=C(O)Nc1ccccc1	CC(=O)CC(=O)Nc1ccccc1	-1.260	-1.285
CC(O)=CC(=O)Nc1ccccc1	CC(=O)CC(=O)Nc1ccccc1	0.033	-0.009
CC(=O)CC(O)=Nc1ccccc1	CC(=O)CC(=O)Nc1ccccc1	-0.532	-0.531
CC(=O)C=C(O)Nc1ccccc1	CC(=O)CC(=O)Nc1ccccc1	-0.223	-0.239
C=C(O)N=CNOC(O)=COC(C)=O	CC(=O)NC=NOC(=O)COC(C)=O	-2.417	-2.456
C=C(O)OC=C(O)ONC=NC(C)=O	CC(=O)NC=NOC(=O)COC(C)=O	-2.810	-2.830
C=C(O)N=CNOC(O)=COC(=C)O	CC(=O)NC=NOC(=O)COC(C)=O	-3.637	-3.699
C=C(O)NC=NOC(O)=COC(C)=O	CC(=O)NC=NOC(=O)COC(C)=O	-2.219	-2.234